Reaction enthalpies from bond strengths, computed (gas phase, 298.15 K, bond dissociation enthalpies in kcal/mol, ±0.5 kcal/mol):

C=Cc1cncc(CN)c1 + F (hydrogen fluoride) → NF + C=Cc1cncc(C)c1; broken N-C in C=Cc1cncc(CN)c1 73.8, F-H in F (hydrogen fluoride) 136.3; formed N-F in NF 69.7, C-H in C=Cc1cncc(C)c1 90.0; ΔH 210.1 - 159.7 = 50.4 kcal/mol